Reaction enthalpies from bond strengths (calculated, gas phase, 298.15 K, bond dissociation enthalpies in kJ/mol, from a machine-learned potential, ±2 kJ/mol)

CC(C)(C)C1CC(Br)CCC1S + Cl → CC(C)(C)C1CC(Cl)CCC1S + Br
Broken: C-Br in CC(C)(C)C1CC(Br)CCC1S 304, Cl-H in Cl 431
Formed: C-Cl in CC(C)(C)C1CC(Cl)CCC1S 362, Br-H in Br 365
ΔH = 735 - 727 = 8 kJ/mol

CCc1ncc(Br)cn1 + Cl → CCCl + Brc1cncnc1
Broken: C-C in CCc1ncc(Br)cn1 429, Cl-H in Cl 431
Formed: C-Cl in CCCl 354, C-H in Brc1cncnc1 459
ΔH = 860 - 813 = 47 kJ/mol

O=C(OB(O)C1CCCN1)Oc1cccc2c1CCCCN2 + C → Cc1cccc2c1CCCCN2 + O=C(O)OB(O)C1CCCN1
Broken: C-O in O=C(OB(O)C1CCCN1)Oc1cccc2c1CCCCN2 418, C-H in C 438
Formed: C-C in Cc1cccc2c1CCCCN2 424, O-H in O=C(O)OB(O)C1CCCN1 456
ΔH = 856 - 880 = -24 kJ/mol